Reaction enthalpies from bond strengths, computed (isolated molecules, 298.15 K, bond dissociation enthalpies in kJ/mol, ±1.9 kJ/mol)

C1=C(C2CCC2)C1 + O → OC1=CC1 + C1CCC1; broken C-C in C1=C(C2CCC2)C1 429, O-H in O 496; formed C-O in OC1=CC1 444, C-H in C1CCC1 418; ΔH 925 - 862 = 63 kJ/mol